# Enthalpies of isomers, calculated (isolated molecules, 298.15 K)

## C6H10N2O4S (±0.2 kcal/mol)

isomer: ΔH relative to the lowest isomer listed (kcal/mol)
- CC(=O)N[C@@H]1NC(=O)[C@H]1S(C)(=O)=O: 2.1
- CC(=O)N[C@@H]1NC(=O)[C@@H]1S(C)(=O)=O: 0.0

## C12H16N4O4 (±0.3 kcal/mol)

- C[C@@H](CO)c1nnc([C@H](C)[C@H](O)C#N)cc1O/C=N/O: 3.6
- C[C@@H](CO)c1nnc([C@H](C)[C@@H](O)C#N)cc1O/C=N\O: 3.2
- C[C@@H](CO)c1nnc([C@H](C)[C@@H](O)C#N)cc1O/C=N/O: 1.7
- C[C@H](CO)c1nnc([C@H](C)[C@@H](O)C#N)cc1O/C=N\O: 0.0

## C9H15NO (±0.2 kcal/mol)

- C1NC[C@@]23CC[C@H]2CC[C@@H]3O1: 55.1
- C1NC[C@@]23CC[C@H]2CC[C@H]3O1: 24.2
- C1NC[C@@]23CC[C@@H]2CC[C@@H]3O1: 1.6
- C1NC[C@@]23CC[C@@H]2CC[C@H]3O1: 0.0

## C14H16O (±0.7 kcal/mol)

- O=C[C@@H](/C=C/Cc1ccccc1)C1CC1: 2.2
- O=C[C@@H](/C=C/C1CCC1)c1ccccc1: 0.0

## C13H15FO (±0.2 kcal/mol)

- O=C[C@H]1CC[C@@H](c2ccc(F)cc2)CC1: 4.1
- O=C[C@H]1CC[C@H](c2ccc(F)cc2)CC1: 0.0

## C10H14O2 (±0.2 kcal/mol)

- C=CCOC(=O)/C=C\C1CCC1: 1.8
- C=CCOC(=O)/C=C/C1CCC1: 0.0

## C10H12O2 (±0.2 kcal/mol)

- C=CO[C@@H](/C=C\C)c1ccco1: 1.7
- C=CO[C@@H](/C=C/C)c1ccco1: 0.0

## C12H8BrCl (±0.6 kcal/mol)

- Clc1cc(Br)cc(-c2ccccc2)c1: 0.5
- Clc1ccc(-c2ccc(Br)cc2)cc1: 0.1
- Clc1ccc(-c2cccc(Br)c2)cc1: 0.0